A distorted molecule: computed positions (Å) and forces (kJ/mol/Å, ±0.9); atoms in the order of the SMILES, hydrogens last

# C=C[C@H](O/C=C\Cc1ccccc1)[N+](=O)[O-]

Energy above the relaxed shape: 72.7 kJ/mol

Positions:
C1 -3.443 -3.752 -1.266
C2 -2.875 -2.587 -1.107
C3 -1.505 -2.541 -0.515
O4 -1.455 -1.488 0.422
C5 -0.271 -1.515 1.200
C6 0.277 -0.338 1.599
C7 -0.244 1.034 1.239
C8 0.903 1.954 0.763
C9 1.424 2.889 1.615
C10 2.456 3.682 1.123
C11 2.949 3.532 -0.197
C12 2.399 2.539 -1.028
C13 1.361 1.772 -0.568
N14 -0.516 -2.156 -1.703
O15 -0.069 -3.041 -2.256
O16 -0.391 -0.982 -1.933
H17 -4.484 -3.850 -1.636
H18 -2.998 -4.682 -1.004
H19 -3.328 -1.683 -1.353
H20 -1.109 -3.423 -0.195
H21 0.125 -2.491 1.396
H22 1.166 -0.417 2.220
H23 -0.707 1.472 2.151
H24 -1.037 0.922 0.506
H25 1.056 3.024 2.622
H26 2.895 4.450 1.745
H27 3.740 4.149 -0.557
H28 2.773 2.407 -2.014
H29 0.943 0.972 -1.188

Forces:
C1 -235.5 -93.9 -64.5
C2 170.7 -80.1 88.5
C3 -73.7 428.3 -97.5
O4 77.2 -123.6 17.2
C5 -48.0 203.4 -50.4
C6 -35.6 -123.8 -33.0
C7 42.8 12.9 74.9
C8 -174.5 -173.3 -77.8
C9 69.3 50.8 -39.6
C10 80.4 47.4 -89.1
C11 -103.6 -73.6 99.4
C12 34.6 95.7 63.8
C13 -33.5 -49.2 90.1
N14 -347.0 366.1 404.6
O15 297.7 -525.7 -356.3
O16 31.9 132.9 -37.9
H17 82.9 22.2 11.0
H18 51.9 -41.8 22.3
H19 -57.7 134.8 -31.0
H20 80.4 -242.2 100.6
H21 13.3 -28.3 19.4
H22 -13.6 8.8 -7.9
H23 26.5 -13.7 -48.0
H24 7.0 11.3 -20.4
H25 -5.8 -7.1 -1.9
H26 -0.3 -1.1 4.1
H27 39.1 34.8 -8.8
H28 23.3 -8.5 -61.6
H29 -0.1 36.5 30.0

Bond to hydrogen, length, relaxed length, force on H away from its neighbour:
C1–H17 1.109 1.080 -83.4
C1–H18 1.064 1.081 63.7
C2–H19 1.041 1.081 149.5
C3–H20 1.018 1.091 272.6
C5–H21 1.071 1.083 34.2
C6–H22 1.087 1.082 -16.3
C7–H23 1.113 1.093 -55.8
C7–H24 1.086 1.089 7.5
C9–H25 1.081 1.082 -0.7
C10–H26 1.081 1.082 1.5
C11–H27 1.066 1.080 52.1
C12–H28 1.063 1.081 66.4
C13–H29 1.095 1.083 -43.6